## Reaction enthalpies from bond strengths, computed (isolated molecules, 298.15 K, bond dissociation enthalpies in kJ/mol, machine-learned potential, ±2 kJ/mol)

CC(=O)CC(=O)OCF + hydrogen chloride, Cl -> CC(=O)CC(=O)Cl + OCF; broken C-O in CC(=O)CC(=O)OCF 394.4, Cl-H in hydrogen chloride, Cl 431.1; formed C-Cl in CC(=O)CC(=O)Cl 347.3, O-H in OCF 435.8; ΔH 825.5 - 783.1 = 42.4 kJ/mol